Clusters of 3 molecules of water (±0.5 kJ/mol), calculated

hydrogen bonds,shape,relative energy (kJ/mol)
3,flattened,0
3,flattened,24
2,long,29
2,long,30

Lowest (Å):
9
H6O3
O      -1.399      0.570      0.149
O       0.252     -1.675      0.011
O       1.287      0.860     -0.546
H      -0.560      0.985     -0.103
H      -2.036      0.860     -0.504
H      -0.539     -1.127      0.130
H       0.275     -2.265      0.764
H       2.037      1.211     -0.066
H       1.269     -0.089     -0.352

* * *

Clusters of 5 molecules of water (±0.5 kJ/mol)

| hydrogen bonds | shape | relative energy (kJ/mol) |
| --- | --- | --- |
| 5 | flattened | 0 |
| 6 | round | 4 |
| 5 | flattened | 5 |
| 6 | compact | 6 |
| 6 | round | 6 |
| 6 | round | 7 |
| 6 | compact | 8 |
| 6 | compact | 8 |
| 6 | compact | 9 |
| 6 | compact | 10 |
| 6 | compact | 11 |
| 5 | compact | 18 |

Lowest (Å):
O -1.270 -0.488 -1.856
O 0.698 -0.643 2.093
O -0.879 -2.036 0.355
O 0.591 1.504 -1.767
O 1.693 1.515 0.729
H -1.159 -1.077 -1.085
H -2.205 -0.287 -1.892
H 1.067 0.158 1.676
H 0.317 -0.351 2.921
H -0.324 -1.562 1.004
H -0.475 -2.899 0.258
H 1.163 1.359 -2.521
H -0.102 0.819 -1.834
H 1.693 2.424 1.029
H 1.324 1.538 -0.175

* * *

Clusters of 8 molecules of ammonia (±0.5 kJ/mol)

| hydrogen bonds | shape | relative energy (kJ/mol) |
| --- | --- | --- |
| 14 | compact | 0 |
| 12 | round | 2 |
| 12 | compact | 3 |
| 13 | compact | 4 |
| 12 | round | 5 |
| 12 | compact | 5 |
| 12 | compact | 6 |
| 13 | compact | 7 |
| 12 | compact | 8 |
| 12 | compact | 8 |
| 10 | compact | 9 |
| 14 | compact | 10 |

Lowest (Å):
N (1.56, 1.55, 0.78); N (-1.60, 2.44, 1.04); N (2.66, -1.53, 0.76); N (2.06, -0.43, -2.27); N (-0.20, -0.79, 2.08); N (-0.52, -1.82, -1.02); N (-0.53, 1.42, -1.75); N (-3.03, -0.44, 0.40); H (1.13, 1.64, -0.14); H (2.14, 2.37, 0.91); H (2.18, 0.75, 0.74); H (-1.99, 3.17, 1.61); H (-2.10, 1.58, 1.26); H (-0.64, 2.29, 1.34); H (1.76, -1.56, 1.23); H (2.59, -2.15, -0.04); H (3.34, -1.95, 1.39); H (2.63, -0.35, -3.11); H (1.47, 0.40, -2.23); H (2.69, -0.38, -1.48); H (-0.20, -0.97, 3.07); H (0.27, 0.10, 1.93); H (-1.17, -0.65, 1.81); H (0.32, -1.60, -1.56); H (-0.25, -1.80, -0.04); H (-0.77, -2.77, -1.24); H (-0.84, 0.46, -1.68); H (-1.02, 1.95, -1.04); H (-0.84, 1.77, -2.65); H (-3.68, -1.18, 0.63); H (-3.56, 0.26, -0.10); H (-2.36, -0.83, -0.26)